Geometry, computed (gas phase, Å, at the energy minimum):

24
C9H12ClNO
N -0.37 1.40 0.49
H -2.67 0.53 1.55
Cl 0.01 3.84 -0.34
C 0.99 1.61 -1.48
H 0.70 -1.64 -3.36
C 0.22 2.12 -0.44
H 3.01 -0.49 -2.27
H 0.68 -0.48 2.96
C -0.22 0.07 0.43
C 1.15 0.23 -1.54
C -0.92 -0.72 1.50
O 1.58 -1.70 -2.98
C 0.53 -0.55 -0.57
H 0.63 -1.62 -0.59
H -0.89 -0.92 3.65
H -2.81 -0.84 0.45
H 1.43 2.27 -2.21
H -0.60 0.73 3.07
H -0.69 -1.78 1.33
H -2.93 -1.10 2.19
H 2.01 0.27 -3.50
C 1.99 -0.39 -2.63
C -2.43 -0.53 1.42
C -0.40 -0.33 2.88

Structure: CC(C)c1cc(CO)cc(Cl)n1

23
C9H10ClNO2
H 0.16 1.23 -2.24
H -2.31 1.04 -2.44
O -1.43 -0.92 2.91
H 2.05 -0.06 -1.79
C -0.23 -1.48 2.77
C 0.35 0.09 -0.48
C 0.46 -1.11 1.48
H -1.29 2.17 0.27
C 2.29 -1.23 -0.00
C -0.71 2.35 -0.63
N -0.22 -0.28 0.68
C 1.61 -0.37 -0.85
C -1.75 0.37 -1.79
H 0.22 2.83 -0.34
H -1.57 -0.38 2.11
O 0.26 -2.21 3.58
H 2.20 -2.29 1.89
H -2.37 0.15 -0.92
C 1.72 -1.62 1.20
H -1.57 -0.56 -2.33
Cl 3.85 -1.81 -0.45
C -0.44 1.03 -1.35
H -1.26 3.03 -1.28

Structure: CC(C)c1cc(Cl)cc(C(=O)O)n1

32
C12H18ClN
H -0.45 4.20 -1.41
C -2.00 -1.74 -0.26
H -0.58 -2.20 2.84
H 2.82 1.94 0.78
C 0.02 0.30 -0.18
H 1.83 1.54 -2.76
H -0.82 0.37 -0.86
H 0.73 -3.40 1.03
H -0.79 -4.08 0.41
H 0.30 -3.18 -0.67
H 1.73 3.16 -0.88
H 0.89 2.97 -3.19
H -0.45 3.62 0.26
C -0.10 -3.23 0.35
C -0.84 -1.94 0.71
C 0.15 -0.79 0.66
H -2.08 -2.90 2.20
C 0.92 2.10 -2.55
C -1.39 -2.05 2.13
Cl 3.41 -0.12 2.62
C 2.08 0.06 1.51
C 0.87 2.52 -1.08
H -1.94 -1.15 2.41
H -1.66 -1.68 -1.30
C 2.04 1.19 0.71
H -1.29 2.71 -1.00
C -0.41 3.31 -0.79
N 1.19 -0.91 1.51
H -2.68 -2.59 -0.19
C 0.98 1.32 -0.17
H -2.57 -0.84 -0.04
H 0.07 1.46 -2.80

Structure: CC(C)c1cc(Cl)nc(C(C)(C)C)c1

22
C8H11FN2
H 1.36 -1.49 -0.43
C 0.93 -0.52 -0.65
C -2.12 -1.17 1.02
H -1.06 0.90 2.51
H -2.24 -1.74 0.11
N 2.41 -0.25 -2.55
C -0.66 -0.82 1.28
H -0.90 -0.61 3.41
C 0.83 1.47 -1.97
C -0.51 -0.03 2.58
C -0.20 1.84 -1.12
H 1.14 2.12 -2.78
C -0.10 -0.03 0.12
H 3.00 -0.97 -2.16
H -2.71 -0.25 0.93
H 0.54 0.20 2.78
F -0.77 3.03 -1.34
N -0.68 1.16 -0.12
H -0.08 -1.75 1.35
H -2.53 -1.75 1.85
H 2.92 0.43 -3.09
C 1.42 0.24 -1.73

Structure: CC(C)c1cc(N)cc(F)n1

30
C10H14N2O3S
C 2.19 -2.45 -0.56
H 2.81 -0.79 1.58
H -1.45 -1.74 0.28
H 1.47 -1.26 2.63
H 0.59 -2.75 0.84
O -3.75 0.95 -1.75
H -3.53 2.13 0.78
H -4.99 1.09 0.80
C -3.90 1.11 0.84
C -1.60 0.27 -0.45
N 1.15 0.33 -0.23
N 2.58 2.50 -0.87
H -3.54 0.60 1.73
C 2.11 -1.59 1.81
O 0.69 3.64 -1.42
H 3.17 3.28 -1.09
C -0.92 1.42 -0.81
H 2.68 -2.46 2.15
C 0.48 -0.77 0.11
C -0.91 -0.84 0.02
S -3.37 0.21 -0.59
C 1.25 2.63 -1.03
C 1.29 -1.95 0.57
H 2.89 -1.67 -0.85
H -1.40 2.30 -1.21
C 0.47 1.39 -0.67
H 2.76 -3.32 -0.23
H 2.96 1.63 -0.54
H 1.61 -2.73 -1.43
O -3.77 -1.16 -0.42

Structure: CC(C)c1cc(S(C)(=O)=O)cc(C(N)=O)n1

25
C10H11N3O
C -1.27 -0.76 0.41
H 3.00 3.40 -1.37
H -1.53 -2.88 3.11
N -1.88 -1.61 -4.29
C -1.50 -1.22 -3.27
H -0.05 -2.25 2.38
C 2.03 2.16 0.13
C 3.14 3.06 -0.35
O 1.78 2.01 1.31
H -1.84 -0.50 2.44
H 3.20 3.92 0.32
H 0.13 0.58 1.36
C 0.32 0.59 -0.78
H 1.62 1.71 -1.83
C -1.86 -1.28 1.68
N 1.35 1.53 -0.88
C -1.09 -2.51 2.19
C -1.70 -1.23 -0.83
H -2.49 -1.96 -0.91
H 4.08 2.51 -0.28
H -2.90 -1.55 1.51
N -0.09 0.15 -1.97
C -1.08 -0.75 -1.97
C -0.24 0.18 0.44
H -1.11 -3.31 1.45

Structure: CCc1cc(C#N)nc(NC(C)=O)c1